**Computed geometry of NC[C@]1(C(=O)OC(N)=O)C[C@@H](CS(=O)(=O)c2ccccc2)CCN1, C15H21N3O5S (gas phase, Å, at the energy minimum)**

Rotational constants (GHz): 0.394, 0.124, 0.115

45
C15H21N3O5S
H 2.430 1.244 -0.304
O -1.157 -2.654 3.534
H -1.258 1.549 -1.113
H 0.211 1.541 5.847
H -1.171 -0.803 -0.434
H 1.151 -1.873 2.430
O -2.211 -1.692 1.493
O 0.588 -2.586 -5.316
N 0.123 2.653 -2.207
N -1.362 -1.416 -5.337
C -0.899 2.459 4.253
H 2.830 -0.699 1.139
H 0.547 0.207 1.084
C 2.550 0.264 -0.771
H 0.029 -0.748 4.886
C -1.083 -0.078 3.180
H -1.914 -0.721 -4.864
C -0.169 -1.785 -4.854
N 1.729 0.218 -1.978
C 0.406 -1.849 1.633
C -0.310 1.384 4.914
C -0.182 1.583 -1.276
H 3.591 0.190 -1.082
H -0.473 2.579 -3.020
C -0.450 -0.195 -2.978
H -2.223 0.806 1.597
C -1.683 0.987 2.515
H -0.827 3.452 4.674
H 0.361 -2.841 1.176
H 1.983 -0.592 -2.530
H 0.277 1.820 -0.316
C 0.733 -0.763 0.613
H -2.051 3.098 2.557
O 0.228 -1.156 -3.656
H 2.443 -1.805 -0.179
H -1.657 -1.857 -6.187
O -1.519 0.257 -3.299
C -0.107 -0.882 -0.658
H 1.077 2.547 -2.530
H 0.063 -1.875 -1.087
C -1.588 2.262 3.061
C -0.402 0.104 4.379
S -1.160 -1.693 2.471
C 0.292 0.183 -1.705
C 2.214 -0.822 0.245